Bonds broken and formed, calculated (gas phase, 298.15 K, bond dissociation enthalpies in kJ/mol, from a machine-learned potential, ±2 kJ/mol):

N#CCOC(=O)CBr + hydrogen, [H][H] → hydrogen bromide, Br + CC(=O)OCC#N: ΔH -83 kJ/mol
  broken: Br-C in N#CCOC(=O)CBr 260, H-H in hydrogen, [H][H] 435
  formed: Br-H in hydrogen bromide, Br 365, C-H in CC(=O)OCC#N 413

N#CCOC(=O)CC(N)=O + hydrogen sulfide, S → N#CCOC(=O)CS + formamide, NC=O: ΔH 48 kJ/mol
  broken: C-C in N#CCOC(=O)CC(N)=O 348, S-H in hydrogen sulfide, S 380
  formed: C-S in N#CCOC(=O)CS 287, C-H in formamide, NC=O 393

N#CCOC(=O)CCO + hydrogen, [H][H] → methanol, CO + CC(=O)OCC#N: ΔH -24 kJ/mol
  broken: C-C in N#CCOC(=O)CCO 356, H-H in hydrogen, [H][H] 435
  formed: C-H in methanol, CO 402, C-H in CC(=O)OCC#N 413

N#CCOC(=O)CCl + hydrogen peroxide, OO → O=C(O)CCl + N#CCOO: ΔH -22 kJ/mol
  broken: C-O in N#CCOC(=O)CCl 409, O-O in hydrogen peroxide, OO 210
  formed: C-O in O=C(O)CCl 449, O-O in N#CCOO 192

N#CCOC(=O)CN + ammonia, N → NCOC(=O)CN + hydrogen cyanide, C#N: ΔH 20 kJ/mol
  broken: C-C in N#CCOC(=O)CN 478, N-H in ammonia, N 449
  formed: C-N in NCOC(=O)CN 379, C-H in hydrogen cyanide, C#N 528

N#CCOC(=O)C[N+](=O)[O-] + methane, C → CCOC(=O)C[N+](=O)[O-] + hydrogen cyanide, C#N: ΔH 1 kJ/mol
  broken: C-C in N#CCOC(=O)C[N+](=O)[O-] 475, C-H in methane, C 438
  formed: C-C in CCOC(=O)C[N+](=O)[O-] 384, C-H in hydrogen cyanide, C#N 528